Computed conformers of CNc1ccc(C)c(CC[C@@H]2CCC[C@H](CN)[C@@H]2O)c1N (isolated molecules, atoms numbered as in the SMILES, hydrogens last, ±0.1 kcal/mol)

{"conformer": "1", "shape": "C1-N2-C3-C4 -7°; C6-C8-C9-C10 113°; C8-C9-C10-C11 -52°; C9-C10-C11-C12 -164°; C14-C15-C16-N17 -179°; C10 on C11 equatorial; C16 on C15 equatorial; O19 on C18 axial", "energy_above_the_lowest_kcal_per_mol": 0.00}
{"conformer": "2", "shape": "C1-N2-C3-C4 2°; C6-C8-C9-C10 92°; C8-C9-C10-C11 177°; C9-C10-C11-C12 179°; C14-C15-C16-N17 -62°; C10 on C11 equatorial; C16 on C15 equatorial; O19 on C18 axial; hydrogen bond O19-H···N17 1.93 Å", "energy_above_the_lowest_kcal_per_mol": 2.95}
{"conformer": "3", "shape": "C1-N2-C3-C4 98°; C6-C8-C9-C10 109°; C8-C9-C10-C11 -70°; C9-C10-C11-C12 -171°; C14-C15-C16-N17 66°; C10 on C11 equatorial; C16 on C15 equatorial; O19 on C18 axial", "energy_above_the_lowest_kcal_per_mol": 5.31}
{"conformer": "4", "shape": "C1-N2-C3-C4 8°; C6-C8-C9-C10 94°; C8-C9-C10-C11 179°; C9-C10-C11-C12 -69°; C14-C15-C16-N17 64°; C10 on C11 equatorial; C16 on C15 equatorial; O19 on C18 axial", "energy_above_the_lowest_kcal_per_mol": 5.72}
{"conformer": "5", "shape": "C1-N2-C3-C4 -9°; C6-C8-C9-C10 100°; C8-C9-C10-C11 153°; C9-C10-C11-C12 51°; C14-C15-C16-N17 -61°; hydrogen bond O19-H···N17 1.84 Å; hydrogen bond N21-H···O19 2.13 Å", "energy_above_the_lowest_kcal_per_mol": 6.42}